Molecules in contact (calculated, isolated molecules, best geometry found, against the relaxed molecules far apart, from a machine-learned potential, ±0.004 eV)

| pair | energy gained on contact (eV) | closest contact |
| --- | --- | --- |
| CO[C@@H](Cl)CN with ethane (CC) | 0.099 | H···H 2.33 Å |
| C=NOC(C)=O with furan (c1ccoc1) | 0.174 | O···H 2.44 Å |
| acetamide (CC(N)=O) with indole (c1ccc2[nH]ccc2c1) | 0.444 | O···H 1.92 Å |